**Conformers (calculated, gas phase, atoms numbered as in the SMILES, hydrogens last, ±0.1 kcal/mol)**

**CC(C)(C)CCCC=O**

conformer: shape | ΔE (kcal/mol)
- 1: C1-C2-C5-C6 -60°; C2-C5-C6-C7 -179°; C5-C6-C7-C8 73°; C6-C7-C8-O9 6° | 0.00
- 2: C1-C2-C5-C6 179°; C2-C5-C6-C7 180°; C5-C6-C7-C8 -66°; C6-C7-C8-O9 127° | 0.64
- 3: C1-C2-C5-C6 61°; C2-C5-C6-C7 180°; C5-C6-C7-C8 180°; C6-C7-C8-O9 125° | 0.77
- 4: C1-C2-C5-C6 -62°; C2-C5-C6-C7 -179°; C5-C6-C7-C8 -72°; C6-C7-C8-O9 -120° | 1.89

**CC(C)(C)CCCCF**

- 1: C1-C2-C5-C6 180°; C2-C5-C6-C7 180°; C5-C6-C7-C8 180°; C6-C7-C8-F9 63° | 0.00
- 2: C1-C2-C5-C6 180°; C2-C5-C6-C7 -179°; C5-C6-C7-C8 -180°; C6-C7-C8-F9 180° | 0.29
- 3: C1-C2-C5-C6 -64°; C2-C5-C6-C7 -179°; C5-C6-C7-C8 -69°; C6-C7-C8-F9 -62° | 0.58
- 4: C1-C2-C5-C6 -177°; C2-C5-C6-C7 -173°; C5-C6-C7-C8 -67°; C6-C7-C8-F9 74° | 1.33
- 5: C1-C2-C5-C6 175°; C2-C5-C6-C7 -95°; C5-C6-C7-C8 -179°; C6-C7-C8-F9 -64° | 1.92

**CC(C)(C)CCCc1ccc(C(F)(F)F)cc1**

- 1: C1-C2-C5-C6 -61°; C2-C5-C6-C7 180°; C5-C6-C7-C8 64°; C6-C7-C8-C9 73°; C10-C11-C12-F13 87° | 0.00
- 2: C1-C2-C5-C6 -180°; C2-C5-C6-C7 179°; C5-C6-C7-C8 64°; C6-C7-C8-C9 73°; C10-C11-C12-F13 33° | 0.01
- 3: C1-C2-C5-C6 65°; C2-C5-C6-C7 -175°; C5-C6-C7-C8 67°; C6-C7-C8-C9 70°; C10-C11-C12-F13 42° | 0.03
- 4: C1-C2-C5-C6 178°; C2-C5-C6-C7 178°; C5-C6-C7-C8 -65°; C6-C7-C8-C9 107°; C10-C11-C12-F13 62° | 0.04
- 5: C1-C2-C5-C6 180°; C2-C5-C6-C7 -180°; C5-C6-C7-C8 180°; C6-C7-C8-C9 -88°; C10-C11-C12-F13 94° | 0.05